## Calculated conformers of O[C@H](c1ccccn1)[C@H]1CCNCCN1 (gas phase, atoms numbered as in the SMILES, hydrogens last, machine-learned potential, ±0.4 kJ/mol)

conformer: shape | relative energy (kJ/mol)
- 1: H16-O1-C2-C3 158°; O1-C2-C3-C4 -31°; O1-C2-C9-C10 -178°; hydrogen bond O1-H···N15 2.05 Å | 0.0
- 2: H16-O1-C2-C3 160°; O1-C2-C3-C4 -32°; O1-C2-C9-C10 -178°; hydrogen bond O1-H···N15 2.06 Å | 2.8
- 3: H16-O1-C2-C3 7°; O1-C2-C3-C4 169°; O1-C2-C9-C10 72°; hydrogen bond O1-H···N8 1.93 Å | 4.8
- 4: H16-O1-C2-C3 36°; O1-C2-C3-C4 140°; O1-C2-C9-C10 -173°; hydrogen bond O1-H···N8 2.12 Å; hydrogen bond N15-H···O1 2.17 Å | 5.6
- 5: H16-O1-C2-C3 8°; O1-C2-C3-C4 172°; O1-C2-C9-C10 -63°; hydrogen bond O1-H···N8 1.93 Å | 6.5